Vibrations of CS(=O)(=O)c1cc2ccccc2cc1Sc1cnncc1CN, C16H15N3O2S2 (calculated, isolated molecules, harmonic)

Harmonic vibrations (cm^-1): 28, 34, 40, 62, 75, 86, 122, 130, 152, 164, 180, 189, 208, 220, 254, 268, 278, 307, 323, 331, 357, 368, 392, 434, 442, 456, 486, 500, 511, 538, 544, 554, 607, 617, 630, 667, 691, 737, 762, 776, 779, 781, 805, 842, 870, 897, 900, 920, 923, 942, 950, 956, 969, 979, 983, 1006, 1007, 1030, 1038, 1107, 1118, 1129, 1153, 1157, 1166, 1184, 1187, 1221, 1238, 1254, 1289, 1317, 1334, 1336, 1349, 1365, 1368, 1385, 1401, 1415, 1456, 1464, 1466, 1470, 1478, 1505, 1530, 1570, 1597, 1614, 1620, 1668, 1676, 3053, 3057, 3102, 3163, 3166, 3178, 3182, 3184, 3187, 3194, 3197, 3200, 3211, 3483, 3562
Zero-point energy: 758 kJ/mol
Entropy at 298.15 K (vibrations below 60 cm^-1 counted as 60): 618.2 J/(mol K)
Rotational constants (GHz): 0.376, 0.164, 0.135